Electron affinities of radicals, computed (gas phase, 298.15 K, machine-learned potential, ±1.9 kJ/mol)

radical: anion | electron affinity (kJ/mol)
O=CC1CCCC[N]1: O=CC1CCCC[N-]1 | 127
CN(C)C1[CH]C(=O)N1: CN(C)C1[CH-]C(=O)N1 | 182
[O]C(CF)CBr: [O-]C(CF)CBr | 266
CN(C)C1CC(=O)[N]1: CN(C)C1CC(=O)[N-]1 | 280